Reaction enthalpies from bond strengths (computed, gas phase, 298.15 K, bond dissociation enthalpies in kJ/mol, ±2 kJ/mol)

C=COCC=CS + S → C=COCS + C=CS
Broken: C-C in C=COCC=CS 415, S-H in S 380
Formed: C-S in C=COCS 303, C-H in C=CS 465
ΔH = 795 - 768 = 27 kJ/mol

C=CCOC(=O)C(O)F + Cl → C=CCOC(=O)C(O)Cl + F
Broken: C-F in C=CCOC(=O)C(O)F 429, Cl-H in Cl 431
Formed: C-Cl in C=CCOC(=O)C(O)Cl 291, F-H in F 570
ΔH = 860 - 861 = -1 kJ/mol

CCC(C)(C)CSC + O → CSCC(C)(C)O + CC
Broken: C-C in CCC(C)(C)CSC 349, O-H in O 496
Formed: C-O in CSCC(C)(C)O 401, C-H in CC 423
ΔH = 845 - 824 = 21 kJ/mol